# Geometry (computed, gas phase, Å, at the energy minimum)

27
C9H14O4
H 0.700 -1.551 -2.694
C 0.063 -0.526 -0.403
H -1.061 0.209 -2.689
O 0.431 0.517 -1.269
C -0.949 -0.096 0.656
O -0.596 -1.566 -1.068
H 1.043 -3.933 2.432
H 0.908 -2.913 -1.561
H -1.865 0.254 0.189
H -1.157 -0.944 1.301
O -1.734 2.488 0.567
C 1.146 -3.083 1.805
H -0.494 4.129 2.086
C -0.842 2.183 1.315
C 0.183 -2.251 -2.037
H 0.962 3.114 1.943
C -0.094 3.129 2.205
C 1.394 -0.949 0.231
H -0.123 1.715 -2.785
C -0.606 1.013 -2.112
H -0.513 -2.846 -2.620
O -0.384 0.926 1.479
H -1.371 1.534 -1.539
H 2.107 -1.144 -0.568
C 1.267 -2.116 1.096
H 1.770 -0.100 0.799
H -0.184 2.807 3.239
SMILES: C#CCC(COC(C)=O)(OC)OC

26
C11H12N2O
C -0.837 -1.961 1.688
C -2.176 -2.242 2.277
N -2.850 -3.279 1.717
H -0.556 3.249 -1.730
H 1.086 -0.705 0.066
N 2.139 2.647 -3.654
H -0.495 -2.607 0.891
H -2.478 -3.799 0.948
H 0.674 4.086 -3.704
C 1.029 3.211 -3.175
C 2.585 1.569 -3.000
H -3.765 -3.496 2.067
H 3.490 1.121 -3.390
C -0.458 -0.490 1.586
H -0.733 1.750 0.135
O -2.633 -1.585 3.194
H 1.224 -1.654 2.436
H 2.408 0.159 -1.408
C 0.338 2.741 -2.065
C 0.196 -1.370 2.605
C 1.969 1.024 -1.885
H -1.215 0.183 1.966
C 0.070 1.115 -0.222
C 0.802 1.612 -1.389
H -0.110 -1.237 3.631
C 0.300 -0.041 0.413
SMILES: NC(=O)[C@@H]1C[C@H]1/C=C/c1ccncc1